Computed enthalpies of homolysis (isolated molecules, 298.15 K, from a machine-learned potential, ±2 kJ/mol)

**CC#CC(C=O)C=CB(O)O**

bond	radicals formed	enthalpy of homolysis (kJ/mol)
C-C	[CH3] + [C]#CC(C=O)C=CB(O)O	530
C-C	[C]#CC + O=C[CH]C=CB(O)O	428
C-C	CC#C[CH]C=CB(O)O + [CH]=O	250
C-C	CC#C[CH]C=O + [CH]=CB(O)O	338
C-B	[CH]=CC(C#CC)C=O + O[B]O	495
B-O	CC#CC(C=O)C=C[B]O + [OH]	635
C-H	[CH2]C#CC(C=O)C=CB(O)O + [H]	383
C-H	CC#C[C](C=O)C=CB(O)O + [H]	300
C-H	CC#CC([C]=O)C=CB(O)O + [H]	387
C-H	CC#CC([C]=CB(O)O)C=O + [H]	452
C-H	CC#CC(C=O)C=[C]B(O)O + [H]	440
O-H	CC#CC(C=O)C=CB([O])O + [H]	492

**CC#CC(C=O)C=CC#N**

bond	radicals formed	enthalpy of homolysis (kJ/mol)
C-C	[CH3] + [C]#CC(C=O)C=CC#N	533
C-C	[C]#CC + N#CC=C[CH]C=O	424
C-C	CC#C[CH]C=CC#N + [CH]=O	237
C-C	CC#C[CH]C=O + [CH]=CC#N	351
C-C	[CH]=CC(C#CC)C=O + [C]#N	555
C-H	[CH2]C#CC(C=O)C=CC#N + [H]	385
C-H	CC#C[C](C=O)C=CC#N + [H]	293
C-H	CC#CC([C]=O)C=CC#N + [H]	380
C-H	CC#CC([C]=CC#N)C=O + [H]	470
C-H	CC#CC(C=O)C=[C]C#N + [H]	446

**CC#CC(C=O)C=CCCl**

bond	radicals formed	enthalpy of homolysis (kJ/mol)
C-C	[CH3] + [C]#CC(C=O)C=CCCl	530
C-C	[C]#CC + O=C[CH]C=CCCl	434
C-C	CC#C[CH]C=CCCl + [CH]=O	249
C-C	CC#C[CH]C=O + [CH]=CCCl	345
C-C	[CH]=CC(C#CC)C=O + [CH2]Cl	420
C-Cl	[CH2]C=CC(C#CC)C=O + [Cl]	290
C-H	[CH2]C#CC(C=O)C=CCCl + [H]	383
C-H	CC#C[C](C=O)C=CCCl + [H]	296
C-H	CC#CC([C]=O)C=CCCl + [H]	380
C-H	CC#CC([C]=CCCl)C=O + [H]	464
C-H	CC#CC(C=O)C=[C]CCl + [H]	459
C-H	CC#CC(C=O)C=C[CH]Cl + [H]	351